Distorted molecules, calculated positions (bohr), relaxed positions (bohr), forces (hartree/bohr, ±0.00018) and work on the way back, half of force times distance (hartree). Atoms in the order of the SMILES, hydrogens last

## CCc1ccc[nH]1

atom x y z x0 y0 z0 Fx Fy Fz work
C1 -1.983 -3.710 -0.815 -2.011 -3.688 -0.806 -0.0361 0.0154 0.0223 0.0008
C2 -0.261 -1.841 -2.076 -0.207 -1.830 -2.080 0.0130 0.0153 -0.0160 0.0005
C3 0.570 0.345 -0.448 0.549 0.313 -0.414 0.0103 -0.0249 -0.0073 0.0002
C4 2.888 0.918 0.623 2.838 0.928 0.648 -0.0196 0.0150 0.0058 0.0006
C5 2.506 3.170 2.118 2.496 3.159 2.113 -0.0275 -0.0180 -0.0169 0.0003
C6 -0.010 3.890 1.954 0.006 3.839 1.903 0.0219 -0.0532 -0.0365 0.0025
N7 -1.119 2.066 0.289 -1.158 2.101 0.372 -0.0232 0.0551 0.0351 0.0029
H8 -2.598 -5.223 -2.054 -2.527 -5.212 -2.088 0.0019 -0.0010 -0.0029 0.0001
H9 -1.113 -4.524 0.873 -1.139 -4.509 0.866 0.0000 0.0008 -0.0033 0.0000
H10 -3.772 -2.698 -0.140 -3.747 -2.753 -0.209 0.0219 -0.0154 -0.0080 0.0010
H11 -1.096 -1.056 -3.848 -1.071 -1.102 -3.810 0.0026 -0.0078 0.0120 0.0004
H12 1.441 -2.826 -2.640 1.509 -2.811 -2.657 0.0052 -0.0011 -0.0042 0.0002
H13 4.580 -0.170 0.396 4.564 -0.115 0.391 0.0035 0.0000 0.0000 0.0000
H14 3.858 4.059 3.225 3.912 4.143 3.191 0.0218 0.0149 0.0158 0.0009
H15 -1.048 5.413 2.690 -1.028 5.393 2.704 -0.0099 0.0132 0.0068 -0.0002
H16 -2.999 2.174 -0.106 -2.986 2.144 -0.123 0.0140 -0.0083 -0.0028 0.0002

Sum of the work: 0.0104 hartree. Energy above the relaxed shape: 0.0105 hartree

## Cc1ccc(/C=C/[C@@H](O)C(F)F)cc1

atom x y z x0 y0 z0 Fx Fy Fz work
C1 3.837 7.362 -3.396 3.837 7.362 -3.396 -0.0003 0.0007 0.0002 0.0000
C2 2.712 5.101 -2.101 2.712 5.101 -2.101 0.0001 -0.0002 -0.0005 0.0000
C3 2.088 5.177 0.456 2.088 5.177 0.456 0.0003 0.0000 -0.0004 0.0000
C4 1.097 3.069 1.663 1.097 3.069 1.663 -0.0004 -0.0010 0.0008 0.0000
C5 0.685 0.811 0.356 0.685 0.811 0.356 -0.0015 0.0007 -0.0003 0.0000
C6 -0.400 -1.344 1.722 -0.400 -1.344 1.722 -0.0015 -0.0020 0.0018 0.0000
C7 -1.099 -3.547 0.706 -1.099 -3.547 0.706 0.0037 -0.0176 0.0004 0.0000
C8 -2.127 -5.802 2.182 -2.219 -5.666 2.200 -0.0609 0.0970 0.0123 0.0095
O9 -2.424 -4.978 4.764 -2.424 -4.978 4.764 0.0069 -0.0140 -0.0127 0.0000
C10 -4.827 -6.321 1.200 -4.827 -6.321 1.200 0.0186 -0.0103 0.0027 0.0000
F11 -4.657 -7.138 -1.219 -4.657 -7.138 -1.219 -0.0034 -0.0011 -0.0037 0.0000
F12 -5.789 -8.265 2.593 -5.789 -8.265 2.593 -0.0038 -0.0010 -0.0001 0.0000
C13 1.318 0.736 -2.207 1.318 0.736 -2.207 0.0001 0.0001 -0.0004 0.0000
C14 2.308 2.845 -3.408 2.308 2.845 -3.408 0.0000 0.0002 0.0009 0.0000
H15 3.656 7.213 -5.439 3.656 7.213 -5.439 0.0000 -0.0001 0.0001 0.0000
H16 2.912 9.101 -2.792 2.912 9.101 -2.792 0.0003 -0.0006 -0.0001 0.0000
H17 5.842 7.540 -2.952 5.842 7.540 -2.952 0.0000 0.0000 -0.0001 0.0000
H18 2.378 6.902 1.513 2.378 6.902 1.513 0.0000 0.0003 0.0002 0.0000
H19 0.624 3.166 3.652 0.624 3.166 3.652 0.0000 0.0000 -0.0005 0.0000
H20 -0.655 -1.094 3.736 -0.655 -1.094 3.736 0.0008 -0.0002 0.0004 0.0000
H21 -0.909 -3.912 -1.299 -0.909 -3.912 -1.299 0.0006 0.0016 -0.0007 0.0000
H22 -1.062 -7.371 1.971 -1.062 -7.371 1.971 0.0367 -0.0540 -0.0047 0.0000
H23 -3.095 -6.401 5.665 -3.095 -6.401 5.665 -0.0005 -0.0001 0.0031 0.0000
H24 -6.146 -4.746 1.293 -6.146 -4.746 1.293 0.0043 0.0017 0.0018 0.0000
H25 1.044 -0.980 -3.282 1.044 -0.980 -3.282 -0.0001 -0.0001 0.0000 0.0000
H26 2.779 2.740 -5.394 2.779 2.740 -5.394 0.0001 0.0001 -0.0004 0.0000

Sum of the work: 0.0095 hartree. Energy above the relaxed shape: 0.0090 hartree